# Tautomeric equilibria, computed (gas phase, 298.15 K, from a machine-learned potential, ±0.5 kcal/mol)

tautomer A	tautomer B	ΔH (A to B) (kcal/mol)	ΔG (A to B) (kcal/mol)
CS(=O)(=O)C=C(O)F	CS(=O)(=O)CC(=O)F	-11.9	-12.9
CS(=O)(=O)C=C(O)c1ccccc1	CS(=O)(=O)CC(=O)c1ccccc1	-3.9	-4.3